Calculated vibrations of CCO[C@]1(NN)CCSC1, C6H14N2OS (isolated molecules, harmonic):

Frequencies (harmonic, cm-1): 52, 73, 105, 140, 176, 220, 236, 275, 328, 349, 374, 389, 436, 520, 549, 665, 702, 768, 774, 828, 833, 840, 902, 915, 963, 986, 1010, 1048, 1096, 1111, 1122, 1144, 1183, 1189, 1209, 1249, 1262, 1275, 1314, 1318, 1327, 1365, 1404, 1430, 1479, 1491, 1493, 1501, 1507, 1512, 1528, 1681, 3001, 3047, 3049, 3065, 3080, 3085, 3120, 3129, 3133, 3135, 3143, 3453, 3527, 3567
Zero-point energy: 5.714 eV
Entropy at 298.15 K (vibrations below 60 cm^-1 counted as 60): 432.1 J/(mol K)
Rotational constants (GHz): 1.468, 0.929, 0.720